Reaction energies (computed, gas phase, 298.15 K, ±0.019 to 0.04 eV):

reaction	reaction enthalpy (eV)	Gibbs energy of reaction (eV)
C#CC1CC(C(C)(C)C)C(=O)O1 + ClCl → C#CC1CC(C(C)(C)CCl)C(=O)O1 + Cl	-1.257	-1.224
C#CC1CC(C(C)(C)C)C(=O)O1 + [H][H] → C=CC1CC(C(C)(C)C)C(=O)O1	-1.897	-1.503
C#CC1CC(C(C)(C)C)C(=O)O1 + C → C#CC1CC(C)C(=O)O1 + CC(C)C	0.180	0.077
C#CC1CC(C(C)(C)C)C(=O)O1 + C → C#CC1CC(C(C)C)C(=O)O1 + CC	0.197	0.124
C#CC1CC(C(C)(C)C)C(=O)O1 + ClCl → C#CC1CC(Cl)(C(C)(C)C)C(=O)O1 + Cl	-1.192	-1.154
C=CC=CC=Cc1ccccc1 + C=CC=C → C=CC1CC=CCC1C=Cc1ccccc1	-1.296	-0.652
C=CC=CC=Cc1ccccc1 + C=C → C1=CC(C=Cc2ccccc2)CCC1	-1.450	-0.829
C=CC=CC=Cc1ccccc1 + BrBr → C=CC=CC(Br)C(Br)c1ccccc1	-0.883	-0.368
C=CC=CC=Cc1ccccc1 + O → OCCC=CC=Cc1ccccc1	-0.139	0.355
C=CC=CC=Cc1ccccc1 + O[N+](=O)[O-] → C=CC=CC=Cc1cccc([N+](=O)[O-])c1 + O	-1.331	-1.264
C=CC=CC=Cc1ccccc1 + [H][H] → C=CC=CCCc1ccccc1	-0.893	-0.508
C=CC=CC=Cc1ccccc1 + Br → C=CC=CC(Br)Cc1ccccc1	-0.403	0.073
C=CC=CC=Cc1ccccc1 + [H][H] → CCC=CC=Cc1ccccc1	-1.101	-0.739
Clc1ncc(C2CC2)cn1 + ClCl → Clc1ncc(C2(Cl)CC2)cn1 + Cl	-1.181	-1.158
Clc1ncc(C2CC2)cn1 + ClCl → Clc1ncc(C2CC2)c(Cl)n1 + Cl	-1.308	-1.287
Clc1ncc(C2CC2)cn1 + O[N+](=O)[O-] → O=[N+]([O-])c1nc(Cl)ncc1C1CC1 + O	-1.061	-1.013
Clc1ncc(C2CC2)cn1 + [H][H] → CC(C)c1cnc(Cl)nc1	-1.598	-1.258
Clc1ncc(C2CC2)cn1 + [H][H] → CCCc1cnc(Cl)nc1	-1.564	-1.243
Clc1ncc(C2CC2)cn1 + ClCl → Clc1ncc(C2CC2Cl)cn1 + Cl	-1.153	-1.140
COC(=O)c1cc(C2CC2)nc([N+](=O)[O-])c1 + O → CO + O=C(O)c1cc(C2CC2)nc([N+](=O)[O-])c1	0.323	0.267
COC(=O)c1cc(C2CC2)nc([N+](=O)[O-])c1 + [H][H] → CCCc1cc(C(=O)OC)cc([N+](=O)[O-])n1	-1.466	-1.129
COC(=O)c1cc(C2CC2)nc([N+](=O)[O-])c1 + O[N+](=O)[O-] → COC(=O)c1cc(C2CC2)nc([N+](=O)[O-])c1[N+](=O)[O-] + O	-0.593	-0.532
COC(=O)c1cc(C2CC2)nc([N+](=O)[O-])c1 + ClCl → COC(=O)c1cc([N+](=O)[O-])nc(C2(Cl)CC2)c1 + Cl	-1.181	-1.136
COC(=O)c1cc(C2CC2)nc([N+](=O)[O-])c1 + [H][H] → COC(=O)c1cc(C(C)C)nc([N+](=O)[O-])c1	-1.533	-1.191
COC(=O)c1cc(C2CC2)nc([N+](=O)[O-])c1 + ClCl → COC(=O)c1cc([N+](=O)[O-])nc(C2CC2)c1Cl + Cl	-0.972	-0.943
COC(=O)c1cc(C2CC2)nc([N+](=O)[O-])c1 + ClCl → O=C(OCCl)c1cc(C2CC2)nc([N+](=O)[O-])c1 + Cl	-1.181	-1.139
COC(=O)c1cc(C2CC2)nc([N+](=O)[O-])c1 + O[N+](=O)[O-] → COC(=O)c1cc([N+](=O)[O-])nc(C2CC2)c1[N+](=O)[O-] + O	-0.838	-0.772
FC(F)(F)c1cccnc1S + ClCl → FC(F)(F)c1ccc(Cl)nc1S + Cl	-1.299	-1.277
FC(F)(F)c1cccnc1S + O[N+](=O)[O-] → O=[N+]([O-])c1ccc(C(F)(F)F)c(S)n1 + O	-1.154	-1.095
FC(F)(F)c1cccnc1S + O[N+](=O)[O-] → O=[N+]([O-])c1cnc(S)c(C(F)(F)F)c1 + O	-1.161	-1.100
FC(F)(F)c1cccnc1S + C → Cc1cccnc1S + FC(F)F	0.033	-0.051
FC(F)(F)c1cccnc1S + ClCl → FC(F)(F)c1c(Cl)ccnc1S + Cl	-1.025	-0.987
CCCC(=O)c1cccc(C(C)(C)C)c1 + [H][H] → CCCC(O)c1cccc(C(C)(C)C)c1	-0.526	-0.147
CCCC(=O)c1cccc(C(C)(C)C)c1 + CN → CCCC(=NC)c1cccc(C(C)(C)C)c1 + O	0.040	0.111
CCCC(=O)c1cccc(C(C)(C)C)c1 + ClCl → CCCC(=O)c1cc(Cl)cc(C(C)(C)C)c1 + Cl	-1.280	-1.259
CCCC(=O)c1cccc(C(C)(C)C)c1 + C → CC + CCCC(=O)c1cccc(C(C)C)c1	0.166	0.090
CCCC(=O)c1cccc(C(C)(C)C)c1 + CO → CCCC(O)(OC)c1cccc(C(C)(C)C)c1	-0.318	0.253
CCCC(=O)c1cccc(C(C)(C)C)c1 + O[N+](=O)[O-] → CCCC(=O)c1cc([N+](=O)[O-])cc(C(C)(C)C)c1 + O	-1.337	-1.277
CCCC(=O)c1cccc(C(C)(C)C)c1 + ClCl → CCCC(=O)c1cccc(C(C)(C)CCl)c1 + Cl	-1.237	-1.206
CCCC(=O)c1cccc(C(C)(C)C)c1 + C#N → CCCC(O)(C#N)c1cccc(C(C)(C)C)c1	-0.387	0.110
CN(COC(F)(F)F)[N+](=O)[O-] + ClCl → O=[N+]([O-])N(CCl)COC(F)(F)F + Cl	-1.163	-1.129
CN(COC(F)(F)F)[N+](=O)[O-] + ClCl → CN(C(Cl)OC(F)(F)F)[N+](=O)[O-] + Cl	-1.114	-1.082
NC(=O)c1cc(C=O)ccn1 + [H][H] → NC(=O)c1cc(CO)ccn1	-0.711	-0.347
NC(=O)c1cc(C=O)ccn1 + OO → NC(=O)c1cc(C(=O)O)ccn1 + O	-3.778	-3.714
NC(=O)c1cc(C=O)ccn1 + CO → COC(O)c1ccnc(C(N)=O)c1	-0.445	0.110
NC(=O)c1cc(C=O)ccn1 + C → C=O + Cc1ccnc(C(N)=O)c1	0.401	0.318
NC(=O)c1cc(C=O)ccn1 + O → NC(=O)c1cc(C(O)O)ccn1	-0.231	0.263
NC(=O)c1cc(C=O)ccn1 + ClCl → NC(=O)c1cc(C=O)c(Cl)cn1 + Cl	-1.106	-1.090
NC(=O)c1cc(C=O)ccn1 + O[N+](=O)[O-] → NC(=O)c1cc(C=O)cc([N+](=O)[O-])n1 + O	-1.156	-1.096
COC(=O)CC(=O)OOC(C)=O + C → CC(=O)OOC=O + CCC(=O)OC	0.270	0.166
COC(=O)CC(=O)OOC(C)=O + C → CC(=O)OOC(C)=O + COC(C)=O	-0.081	-0.212
COC(=O)CC(=O)OOC(C)=O + ClCl → COC(=O)C(Cl)C(=O)OOC(C)=O + Cl	-0.908	-0.878
COC(=O)CC(=O)OOC(C)=O + O → CC(=O)OOC(=O)CC(=O)O + CO	0.236	0.202
COC(=O)CC(=O)OOC(C)=O + [H][H] → CC(=O)O + COC(=O)CC(=O)O	-3.509	-3.659
COC(=O)CC(=O)OOC(C)=O + ClCl → CC(=O)OOC(=O)CC(=O)OCCl + Cl	-1.186	-1.140
Cc1nc2c([nH]1)CCC2 + ClCl → Cc1nc2c([nH]1)CC(Cl)C2 + Cl	-1.323	-1.298
Cc1nc2c([nH]1)CCC2 + ClCl → Cc1nc2c([nH]1)C(Cl)CC2 + Cl	-1.378	-1.357
CS(=O)(=O)c1cccc(C=CCS)c1 + ClCl → CS(=O)(=O)c1ccc(Cl)c(C=CCS)c1 + Cl	-1.230	-1.199
CS(=O)(=O)c1cccc(C=CCS)c1 + Cl → CS(=O)(=O)c1cccc(CC(Cl)CS)c1	-0.609	-0.100
CS(=O)(=O)c1cccc(C=CCS)c1 + ClCl → CS(=O)(=O)c1cccc(C=CC(S)Cl)c1 + Cl	-1.153	-1.121
CS(=O)(=O)c1cccc(C=CCS)c1 + O → CS(=O)(=O)c1cccc(C(O)CCS)c1	-0.340	0.174
CS(=O)(=O)c1cccc(C=CCS)c1 + ClCl → CS(=O)(=O)c1cc(Cl)cc(C=CCS)c1 + Cl	-1.227	-1.198
CS(=O)(=O)c1cccc(C=CCS)c1 + Cl → CS(=O)(=O)c1cccc(C(Cl)CCS)c1	-0.533	-0.042
CS(=O)(=O)c1cccc(C=CCS)c1 + Br → CS(=O)(=O)c1cccc(C(Br)CCS)c1	-0.624	-0.122
CS(=O)(=O)c1cccc(C=CCS)c1 + BrBr → CS(=O)(=O)c1cccc(C(Br)C(Br)CS)c1	-1.131	-0.581
CC(O)COO → CC(O)C=O + O	-2.509	-2.968
CC(O)COO → CC(=O)COO + [H][H]	0.667	0.289
CC(O)COO + ClCl → OOCC(O)CCl + Cl	-1.178	-1.165
CC(O)COO → CC=COO + O	0.495	0.000
CC(O)COO → C=CCOO + O	0.624	0.132
CC(O)COO + C → CC + OCCOO	0.307	0.266
CC(O)COO + C → CCO + CCOO	0.333	0.224
CC(O)COO + [H][H] → CC(O)CO + O	-3.283	-3.372